# Conformers (calculated, gas phase, atoms numbered as in the SMILES, hydrogens last, ±0.4 kJ/mol)

## Sc1cc(S)on1

conformer: shape | ΔE (kJ/mol)
1: H8-S1-C2-C3 179°; C3-C4-S5-H10 180° | 0.0
2: H8-S1-C2-C3 -180°; C3-C4-S5-H10 0° | 2.9
3: H8-S1-C2-C3 -3°; C3-C4-S5-H10 0° | 8.4

## Sc1ccon1

conformer: shape; ΔE (kJ/mol)
1: H7-S1-C2-C3 -180°; 0.0
2: H7-S1-C2-C3 0°; 5.3

## [SiH3]c1cc(C2CCC2)on1

1: C3-C4-C5-C6 127°; 0.0
2: C3-C4-C5-C6 -51°; 3.7
3: C3-C4-C5-C6 -133°; 3.8
4: C3-C4-C5-C6 -167°; 6.7